Reaction energies (calculated, gas phase, 298.15 K, ±0.6 kcal/mol)

{"reaction": "C#CCC(O)C#N + ClCl (chlorine) ⇌ C#CCC(O)(Cl)C#N + Cl (hydrogen chloride)", "type": "chlorination of a saturated carbon", "reaction_enthalpy_kcal_per_mol": -27.1}
{"reaction": "C#CCC(O)C#N + C (methane) ⇌ C#CCC (ethylacetylene) + N#CCO", "type": "exchange of groups with methane", "reaction_enthalpy_kcal_per_mol": 6.1}
{"reaction": "C=C(C)CC(O)C#N + ClCl (chlorine) ⇌ C=C(CCl)CC(O)C#N + Cl (hydrogen chloride)", "type": "chlorination of a saturated carbon", "reaction_enthalpy_kcal_per_mol": -26.2}
{"reaction": "C=C(C)CC(O)C#N + O (water) ⇌ C=C(C)CC(O)C(N)=O", "type": "addition of water to the C≡N bond", "reaction_enthalpy_kcal_per_mol": -22.2}
{"reaction": "C=CC(O)(C#N)CBr + [H][H] (hydrogen) ⇌ CCC(O)(C#N)CBr", "type": "hydrogenation of the C=C bond", "reaction_enthalpy_kcal_per_mol": -33.3}
{"reaction": "C=CC(O)(C#N)CBr + O (water) ⇌ CC(O)C(O)(C#N)CBr", "type": "addition of water to the C=C bond", "reaction_enthalpy_kcal_per_mol": -15.7}
{"reaction": "C=CC(O)(C#N)CF + C (methane) ⇌ C=CC (propene) + N#CC(O)CF", "type": "exchange of groups with methane", "reaction_enthalpy_kcal_per_mol": 5.4}
{"reaction": "C=CC(O)(C#N)CF + Br (hydrogen bromide) ⇌ CC(Br)C(O)(C#N)CF", "type": "addition of hydrogen bromide to the C=C bond", "reaction_enthalpy_kcal_per_mol": -18.8}
{"reaction": "C=CCC(C)(O)C#N + ClCl (chlorine) ⇌ C=CC(Cl)C(C)(O)C#N + Cl (hydrogen chloride)", "type": "chlorination of a saturated carbon", "reaction_enthalpy_kcal_per_mol": -28.1}
{"reaction": "C=CCC(C)(O)C#N + O (water) ⇌ CC(O)CC(C)(O)C#N", "type": "addition of water to the C=C bond", "reaction_enthalpy_kcal_per_mol": -11.8}
{"reaction": "CC#CC(O)(C#N)CS + ClCl (chlorine) ⇌ CC#CC(O)(C#N)C(S)Cl + Cl (hydrogen chloride)", "type": "chlorination of a saturated carbon", "reaction_enthalpy_kcal_per_mol": -25.0}
{"reaction": "CC#CC(O)(C#N)CS + C (methane) ⇌ CC#CC + N#CC(O)CS", "type": "exchange of groups with methane", "reaction_enthalpy_kcal_per_mol": 0.2}